Computed geometry (gas phase, Å, at the energy minimum):

C[C@@H]1N[C@H](N(CC(=O)O)B(O)O)C[C@@H](NC(=O)CN(C)C)S1, C11H23BN4O5S

Rotational constants (GHz): 0.336, 0.217, 0.158

45
C[C@@H]1N[C@H](N(CC(=O)O)B(O)O)C[C@@H](NC(=O)CN(C)C)S1 C11H23BN4O5S
H -0.315 -0.770 2.317
H -3.716 1.633 2.568
C 0.268 1.876 2.248
H 3.996 -1.932 1.251
O 1.171 2.429 2.845
H 3.292 -2.976 0.010
H 1.828 1.424 -2.026
O -2.286 -1.599 -0.608
C -1.348 -0.719 2.654
H -3.878 -0.123 2.411
H -1.642 2.601 2.803
H -1.733 0.676 -2.849
H 2.368 -0.857 -3.137
S 2.968 0.643 0.561
H 4.382 -1.661 -0.458
C -3.276 0.676 2.841
O -0.255 -0.871 -4.932
H -1.917 -1.498 2.151
N 1.878 -1.077 -1.253
H -2.009 -1.037 -3.201
H -0.915 1.492 3.966
H -2.352 0.497 0.471
H 1.842 2.638 0.143
O -2.231 0.643 -0.502
H -0.508 1.137 0.546
C -2.066 -0.537 -1.130
C 1.038 1.221 -1.304
H -1.371 -0.890 3.737
H 0.030 -0.500 -0.512
H 0.159 1.815 -1.568
N -1.914 0.590 2.316
C -1.509 -0.344 -2.530
H -3.296 0.576 3.933
N 0.353 1.436 0.972
H 0.259 -1.024 -5.726
C -1.098 1.659 2.898
B 0.564 -0.785 -3.836
C 0.667 -0.262 -1.370
C 1.492 1.607 0.099
C 2.413 -1.020 0.108
H 1.590 -2.041 -1.415
H 1.635 -1.305 0.828
O 1.916 -0.863 -3.996
C 3.599 -1.954 0.238
N -0.071 -0.623 -2.561

C[C@@H]1N[C@H](N(CC(=O)O)B(O)O)C[C@H](NC(=O)CN(C)C)S1, C11H23BN4O5S

Rotational constants (GHz): 0.374, 0.129, 0.117

45
C[C@@H]1N[C@H](N(CC(=O)O)B(O)O)C[C@H](NC(=O)CN(C)C)S1 C11H23BN4O5S
O 1.421 -2.990 -1.805
H -1.503 5.785 -0.194
H 2.786 3.304 0.762
H 0.458 2.605 0.569
N 0.516 2.502 -0.441
C -0.598 -4.208 1.479
H 1.917 1.972 -1.850
H 1.255 -5.995 2.239
H -1.174 -0.459 -0.646
O -4.001 2.629 -1.591
H 1.051 -0.680 -1.622
H -0.509 0.267 0.828
H 1.115 -5.012 -0.274
C 0.953 -0.497 -0.552
C -1.600 4.139 0.663
B -2.753 2.099 -1.827
H 2.468 -4.767 2.659
N 1.052 -1.777 0.087
C 2.851 3.163 -0.317
H -0.314 1.430 -1.983
C 1.475 -4.144 0.293
C -0.378 0.178 -0.254
H 2.619 4.107 -0.806
C -2.132 2.727 0.501
H -3.023 1.553 -3.709
N -1.820 2.112 -0.766
C 1.401 -4.950 2.548
H -4.606 2.577 -2.328
H 3.870 2.870 -0.565
H 2.549 -4.270 0.437
C 1.864 2.107 -0.768
H 0.925 -4.811 3.517
H -1.740 2.148 1.337
S 2.369 0.514 0.001
H 0.996 -1.860 1.092
O -1.879 4.918 -0.392
C 1.305 -2.921 -0.595
C -0.487 1.556 -0.914
H -0.844 -5.228 1.150
N 0.840 -4.009 1.593
H -1.014 -3.505 0.758
H -1.069 -4.032 2.445
H -3.214 2.784 0.610
O -1.032 4.540 1.647
O -2.365 1.529 -3.018

C[C@@H]1N[C@@H](NN)[C@@H]1[C@@H](O)CC(C)(C)c1cnsn1, C11H21N5OS

Rotational constants (GHz): 0.594, 0.250, 0.209

39
C[C@@H]1N[C@@H](NN)[C@@H]1[C@@H](O)CC(C)(C)c1cnsn1 C11H21N5OS
H -0.834 2.151 3.285
C -0.220 -0.377 -1.632
H 2.646 -2.296 -0.927
C -1.092 -0.184 0.710
C -0.809 0.322 2.141
C 0.605 -0.063 2.508
H -0.638 -0.028 -4.400
H -1.999 2.107 1.948
N 2.320 -1.429 3.250
H -0.659 2.513 -4.452
H -0.868 -1.255 0.682
H -1.569 -0.136 4.128
C -1.792 -0.372 3.087
S 2.986 -0.043 2.720
C -0.344 0.514 -0.417
H -2.804 -0.031 2.870
H -0.736 2.024 -1.596
C 1.918 -1.524 -0.678
H -1.719 1.674 -3.531
N -0.019 0.680 -4.019
C 0.751 -1.587 -1.647
O -1.073 1.691 -0.752
H -2.161 -0.075 0.505
H 2.421 -0.557 -0.718
H 1.595 -1.695 0.350
C -0.989 1.834 2.253
H 1.357 0.867 -2.507
C 0.605 0.140 -2.835
H -1.215 -0.685 -1.967
N 1.105 -1.218 -3.043
N -0.735 1.872 -3.676
H 0.272 -2.565 -1.585
H -0.290 2.370 1.619
C 1.015 -1.306 3.078
N 1.634 0.737 2.264
H 2.087 -1.292 -3.278
H -1.775 -1.456 2.967
H 0.658 0.793 -0.074
H 0.364 -2.116 3.370

C[C@@H]1N[C@@H](Oc2cnc([C@@H](Cl)Br)c(/N=C/[C@H]3CC[C@H](N)S3)c2)CS1, C15H20BrClN4OS2

Rotational constants (GHz): 0.141, 0.091, 0.062

44
C[C@@H]1N[C@@H](Oc2cnc([C@@H](Cl)Br)c(/N=C/[C@H]3CC[C@H](N)S3)c2)CS1 C15H20BrClN4OS2
H -1.346 -2.104 -1.277
H -4.954 -0.374 -2.896
Cl -3.519 -1.979 2.743
H -3.572 -2.250 -2.432
H 5.575 2.265 3.049
H 3.633 1.565 0.796
N 3.659 0.424 2.514
N -3.668 0.884 -5.240
C -4.088 -0.132 -2.278
N -0.496 -0.492 2.999
C 4.882 2.538 2.253
C -3.087 -1.277 -2.350
C -2.102 -1.315 -1.224
H 4.211 0.335 3.361
H -4.429 0.012 -1.254
C -2.859 -0.351 2.432
S -2.124 -1.008 -3.892
C 4.800 -1.251 1.140
H -3.444 0.062 1.620
H 4.547 -1.770 0.219
H 1.495 -0.587 3.480
C -1.414 -0.444 2.046
H 5.427 -1.891 1.755
O 2.493 -0.827 0.916
H 3.269 -1.616 2.658
H 0.549 -0.684 -0.706
H -1.863 1.334 -4.358
H 5.417 3.157 1.536
C -2.740 0.728 -4.147
H -3.237 0.623 -6.116
H -2.600 1.397 -2.107
C 1.206 -0.689 1.335
C -3.375 1.104 -2.813
C -1.092 -0.536 0.684
H -4.466 0.273 -5.117
C 0.789 -0.603 2.665
H -4.051 1.944 -2.962
S 5.680 0.300 0.804
N -2.120 -0.468 -0.274
Br -3.149 0.800 3.952
C 0.246 -0.648 0.331
C 4.337 1.300 1.583
H 4.064 3.121 2.674
C 3.517 -0.872 1.899

C[C@@H]1N[C@@H](Oc2cnc([C@@H](Cl)Br)c(/N=C\[C@@H]3CC[C@H](N)S3)c2)CS1, C15H20BrClN4OS2

Rotational constants (GHz): 0.171, 0.093, 0.065

44
C[C@@H]1N[C@@H](Oc2cnc([C@@H](Cl)Br)c(/N=C\[C@@H]3CC[C@H](N)S3)c2)CS1 C15H20BrClN4OS2
C -0.254 -1.293 -2.536
C -1.033 -2.180 -3.454
H -4.940 0.683 2.807
O 2.132 0.957 -0.102
H -3.149 -3.260 1.270
H -1.594 -1.858 0.188
H 2.979 3.223 0.890
H -4.077 -2.829 -0.164
C -3.625 -2.431 0.746
C -2.961 -0.524 -0.756
C 3.546 0.811 -0.169
H -4.201 0.332 4.219
H 5.014 1.175 1.149
H -3.509 -1.752 3.490
H 3.809 -0.247 -0.129
C 4.904 3.642 1.759
C 4.013 2.898 0.793
H 4.562 3.477 2.780
H -5.343 -2.475 2.090
N 4.055 1.468 1.002
H 2.925 -0.941 -1.943
C -0.839 -0.349 -1.672
C 0.001 0.400 -0.863
Cl -2.135 -3.273 -2.578
H 3.348 1.497 -2.234
C -2.553 -1.391 0.397
C 4.091 1.496 -1.440
H -0.402 1.141 -0.187
C 1.868 -0.751 -1.826
C -4.643 -1.763 1.654
H -0.339 -2.807 -3.997
H -4.011 -0.240 -0.798
N -2.216 -0.086 -1.690
S -2.387 -0.341 1.887
H 5.934 3.300 1.664
H 4.984 0.981 -1.791
N -4.689 -0.073 3.433
Br -2.003 -1.176 -4.803
C -3.879 -1.042 2.751
H -5.227 -1.023 1.101
S 4.521 3.192 -0.961
C 1.377 0.201 -0.934
N 1.059 -1.481 -2.598
H 4.883 4.710 1.554

C[C@@H]1N[C@@H](Oc2cnc([C@@H](Cl)Br)c(/N=C\[C@H]3CC[C@@H](N)S3)c2)CS1, C15H20BrClN4OS2

Rotational constants (GHz): 0.210, 0.097, 0.073

44
C[C@@H]1N[C@@H](Oc2cnc([C@@H](Cl)Br)c(/N=C\[C@H]3CC[C@@H](N)S3)c2)CS1 C15H20BrClN4OS2
H 4.561 -1.836 -1.746
C -2.738 0.072 0.124
H 3.072 -1.744 1.703
N 4.502 -1.430 -0.822
C 3.309 0.131 0.649
C -0.530 2.627 -1.977
H -1.657 -2.861 3.670
H -4.195 1.163 1.263
H -3.393 2.332 -2.690
H -1.223 -1.246 -0.690
H 1.304 2.900 -0.910
Cl -0.696 -0.964 4.624
N -0.633 -2.625 1.509
S 1.713 -1.264 -0.977
C 0.587 -2.408 1.211
C -2.602 1.721 -3.119
C 0.936 2.984 -1.931
Br -3.554 -1.979 4.974
C 1.222 -1.118 0.785
H 3.514 0.236 -1.514
H -1.945 -0.231 -2.391
C -2.335 -1.208 2.498
H -3.001 1.161 -3.960
H 2.775 1.079 0.572
O -3.020 0.815 -0.977
H 4.385 -2.198 -0.173
N -3.249 -0.243 2.441
H 1.508 2.312 -2.572
H 1.095 4.005 -2.273
C 2.515 -0.818 1.537
C -2.044 0.790 -2.023
S -1.226 2.750 -3.669
H 0.525 -0.287 0.879
H 2.292 -0.388 2.512
H 1.267 -3.256 1.278
N -0.767 1.264 -1.553
C -1.804 -0.950 0.171
C -1.578 -1.589 1.388
H -0.018 0.660 -1.872
C -2.024 -1.852 3.814
H -1.110 3.299 -1.343
H 4.312 0.323 1.026
C -3.449 0.380 1.288
C 3.398 -0.511 -0.732